## Calculated conformers of CC[C@]12C[C@H](C(=O)OC)C[C@@H](NC)[C@H]1CCS[C@@]2(F)COC (gas phase, atoms numbered as in the SMILES, hydrogens last, ±0.1 kcal/mol)

| conformer | shape | relative energy (kcal/mol) |
| --- | --- | --- |
| 1 | C1-C2-C3-C4 178°; C4-C5-C6-O7 -134°; C5-C6-O8-C9 -180°; C10-C11-N12-C13 -170°; S17-C18-C20-O21 -172°; C2 on C3 axial; C18 on C3 equatorial; C6 on C5 axial; N12 on C11 equatorial; C15 on C14 axial; C2 on C3 equatorial; C4 on C3 axial; C11 on C14 equatorial; F19 on C18 axial; C20 on C18 equatorial | 0.00 |
| 2 | C1-C2-C3-C4 180°; C4-C5-C6-O7 -134°; C5-C6-O8-C9 179°; C10-C11-N12-C13 -172°; S17-C18-C20-O21 -37° | 1.93 |
| 3 | C1-C2-C3-C4 176°; C4-C5-C6-O7 46°; C5-C6-O8-C9 -178°; C10-C11-N12-C13 -76°; S17-C18-C20-O21 79° | 6.00 |
| 4 | C1-C2-C3-C4 -43°; C4-C5-C6-O7 -94°; C5-C6-O8-C9 -176°; C10-C11-N12-C13 -58°; S17-C18-C20-O21 -162°; C2 on C3 equatorial; C18 on C3 axial; C6 on C5 equatorial; N12 on C11 axial; C15 on C14 equatorial; C2 on C3 axial; C4 on C3 equatorial; C11 on C14 axial; F19 on C18 equatorial; C20 on C18 axial | 8.46 |